Conformers (calculated, gas phase, atoms numbered as in the SMILES, hydrogens last, ±0.4 kJ/mol)

CC(C)(C)/C=C/CC(=O)O:

| conformer | shape | relative energy (kJ/mol) |
| --- | --- | --- |
| 1 | C1-C2-C5-C6 119°; C5-C6-C7-C8 125°; C6-C7-C8-O9 11°; C7-C8-O10-H24 -178° | 0.0 |
| 2 | C1-C2-C5-C6 -122°; C5-C6-C7-C8 -116°; C6-C7-C8-O9 119°; C7-C8-O10-H24 179° | 1.3 |
| 3 | C1-C2-C5-C6 121°; C5-C6-C7-C8 8°; C6-C7-C8-O9 -89°; C7-C8-O10-H24 -178° | 5.7 |

CC(C)(C)/C=C\CC(=O)O:

| conformer | shape | relative energy (kJ/mol) |
| --- | --- | --- |
| 1 | C1-C2-C5-C6 58°; C5-C6-C7-C8 -109°; C6-C7-C8-O9 116°; C7-C8-O10-H24 178° | 0.0 |
| 2 | C1-C2-C5-C6 178°; C5-C6-C7-C8 133°; C6-C7-C8-O9 9°; C7-C8-O10-H24 -179° | 0.6 |
| 3 | C1-C2-C5-C6 121°; C5-C6-C7-C8 180°; C6-C7-C8-O9 0°; C7-C8-O10-H24 -180° | 1.2 |
| 4 | C1-C2-C5-C6 115°; C5-C6-C7-C8 -104°; C6-C7-C8-O9 -97°; C7-C8-O10-H24 -178° | 2.1 |
| 5 | C1-C2-C5-C6 125°; C5-C6-C7-C8 104°; C6-C7-C8-O9 -4°; C7-C8-O10-H24 180° | 3.3 |

CC(C)(C)/C=C/CN:

| conformer | shape | relative energy (kJ/mol) |
| --- | --- | --- |
| 1 | C1-C2-C5-C6 122°; C5-C6-C7-N8 122°; C6-C7-N8-H22 178° | 0.0 |
| 2 | C1-C2-C5-C6 120°; C5-C6-C7-N8 116°; C6-C7-N8-H22 -53° | 0.3 |
| 3 | C1-C2-C5-C6 -1°; C5-C6-C7-N8 0°; C6-C7-N8-H22 -59° | 0.7 |
| 4 | C1-C2-C5-C6 121°; C5-C6-C7-N8 -121°; C6-C7-N8-H22 -177° | 6.5 |

CC(C)(C)/C=C\CN:

| conformer | shape | relative energy (kJ/mol) |
| --- | --- | --- |
| 1 | C1-C2-C5-C6 -175°; C5-C6-C7-N8 107°; C6-C7-N8-H22 62° | 0.0 |
| 2 | C1-C2-C5-C6 178°; C5-C6-C7-N8 -122°; C6-C7-N8-H22 65° | 0.2 |
| 3 | C1-C2-C5-C6 1°; C5-C6-C7-N8 111°; C6-C7-N8-H22 61° | 3.1 |
| 4 | C1-C2-C5-C6 -1°; C5-C6-C7-N8 118°; C6-C7-N8-H22 177° | 3.7 |
| 5 | C1-C2-C5-C6 136°; C5-C6-C7-N8 147°; C6-C7-N8-H22 179° | 5.0 |

CC(C)(C)/C=C/P(=O)(O)O:

| conformer | shape | relative energy (kJ/mol) |
| --- | --- | --- |
| 1 | C1-C2-C5-C6 1°; C5-C6-P7-O8 1°; C6-P7-O9-H22 176°; C6-P7-O10-H23 -105° | 0.0 |
| 2 | C1-C2-C5-C6 120°; C5-C6-P7-O8 118°; C6-P7-O9-H22 123°; C6-P7-O10-H23 -153° | 3.4 |
| 3 | C1-C2-C5-C6 -121°; C5-C6-P7-O8 119°; C6-P7-O9-H22 140°; C6-P7-O10-H23 59° | 10.6 |
| 4 | C1-C2-C5-C6 120°; C5-C6-P7-O8 114°; C6-P7-O9-H22 -77°; C6-P7-O10-H23 -142° | 11.3 |

CC(C)(C)/C=C\c1ccc(Cl)cc1:

| conformer | shape | relative energy (kJ/mol) |
| --- | --- | --- |
| 1 | C1-C2-C5-C6 -147°; C5-C6-C7-C8 114° | 0.0 |
| 2 | C1-C2-C5-C6 -19°; C5-C6-C7-C8 103° | 0.2 |